**Reaction energies, computed (isolated molecules, 298.15 K, machine-learned potential, ±0.03 eV)**

reaction	type	heat of reaction (eV)	ΔG (eV)
C=CC1CCOCC1 + bromine, BrBr = BrCC(Br)C1CCOCC1	addition of bromine to the C=C bond	-1.286	-0.780
C=CC1CCOCC1 + hydrogen bromide, Br = CC(Br)C1CCOCC1	addition of hydrogen bromide to the C=C bond	-0.835	-0.358
COCC1CC1OC + hydrogen, [H][H] = COCCCCOC	opening of the three-membered ring with hydrogen	-1.534	-1.175
COCC1CC1OC + chlorine, ClCl = COCC1CC1(Cl)OC + hydrogen chloride, Cl	chlorination of a saturated carbon	-1.338	-1.291